**Enthalpies of homolysis of CC(=O)Cc1ccco1, computed (isolated molecules, 298.15 K, ±0.5 kcal/mol)**

bond	radicals formed	enthalpy of homolysis (kcal/mol)
C-C	C[C]=O + [CH2]c1ccco1	67.8
C-H	CC(=O)[CH]c1ccco1 + [H]	78.9
C-C	[CH3] + O=[C]Cc1ccco1	85.8
C-H	[CH2]C(=O)Cc1ccco1 + [H]	96.2
C-C	[CH2]C(C)=O + [c]1ccco1	105.9
C-H	CC(=O)Cc1[c]cco1 + [H]	120.0
C-H	CC(=O)Cc1c[c]co1 + [H]	120.0
C-H	CC(=O)Cc1cc[c]o1 + [H]	120.0